**Calculated conformers of CC#C/C=C\C=C/[C@H]1CO1 (gas phase, atoms numbered as in the SMILES, hydrogens last, machine-learned potential, ±0.1 kcal/mol)**

| conformer | shape | ΔE (kcal/mol) |
| --- | --- | --- |
| 1 | C4-C5-C6-C7 -179°; C6-C7-C8-C9 150° | 0.00 |
| 2 | C4-C5-C6-C7 -180°; C6-C7-C8-C9 -77° | 1.12 |
| 3 | C4-C5-C6-C7 -48°; C6-C7-C8-C9 144° | 2.42 |
| 4 | C4-C5-C6-C7 47°; C6-C7-C8-C9 53° | 4.45 |